# Conformers of C=C(C)[C@@H]1C(=O)OC[C@@H]1c1ccc([N+](=O)[O-])cc1, computed (gas phase, atoms numbered as in the SMILES, hydrogens last, machine-learned potential, ±0.1 kcal/mol)

{"conformer": "1", "shape": "C1-C2-C4-C5 -144°; C8-C9-C10-C11 -27°; C12-C13-N14-O15 -2°", "relative_energy_kcal_per_mol": 0.00}
{"conformer": "2", "shape": "C1-C2-C4-C5 19°; C8-C9-C10-C11 143°; C12-C13-N14-O15 0°", "relative_energy_kcal_per_mol": 0.44}
{"conformer": "3", "shape": "C1-C2-C4-C5 -118°; C8-C9-C10-C11 13°; C12-C13-N14-O15 179°", "relative_energy_kcal_per_mol": 1.32}
{"conformer": "4", "shape": "C1-C2-C4-C5 133°; C8-C9-C10-C11 98°; C12-C13-N14-O15 -179°", "relative_energy_kcal_per_mol": 2.01}
{"conformer": "5", "shape": "C1-C2-C4-C5 100°; C8-C9-C10-C11 19°; C12-C13-N14-O15 180°", "relative_energy_kcal_per_mol": 2.11}